# Isomers, computed (isolated molecules, 298.15 K)

## C11H15NO (±1 kJ/mol)

| isomer | ΔH relative to the lowest isomer listed (kJ/mol) |
| --- | --- |
| C=C/C=C(/C(=O)CC#N)C(C)(C)C | 11.1 |
| C=C/C=C(\C(=O)CC#N)C(C)(C)C | 0.0 |

## C4H5F3N2O2 (±0.9 kJ/mol)

| isomer | ΔH relative to the lowest isomer listed (kJ/mol) |
| --- | --- |
| N[C@H]1C(=O)N[C@H]1OC(F)(F)F | 0.0 |
| N[C@H]1C(=O)N[C@@H]1OC(F)(F)F | 1.0 |

## C6H10NO3PS (±2 kJ/mol)

| isomer | ΔH relative to the lowest isomer listed (kJ/mol) |
| --- | --- |
| CP(C)c1cc(S(C)(=O)=O)on1 | 128.1 |
| CP(C)c1cc(S(C)(=O)=O)no1 | 120.6 |
| CP(C)c1cocc1S(N)(=O)=O | 0.0 |